Proton affinities (calculated, gas phase, 298.15 K, ±0.5 kcal/mol)

CCCC(C)SC:

{"ion_formed": "CCCC(C)[SH+]C", "atom": "S", "proton_affinity_kcal_per_mol": 206.4}

CC(=O)c1cccc(C(C)C)c1:

{"ion_formed": "CC(=[OH+])c1cccc(C(C)C)c1", "atom": "O", "proton_affinity_kcal_per_mol": 207.8}

O=C(OCS)C(O)O:

{"ion_formed": "OC(O)C(=[OH+])OCS", "atom": "O", "proton_affinity_kcal_per_mol": 194.4}
{"ion_formed": "O=C(OC[SH2+])C(O)O", "atom": "S", "proton_affinity_kcal_per_mol": 181.4}
{"ion_formed": "O=C([OH+]CS)C(O)O", "atom": "O", "proton_affinity_kcal_per_mol": 177.6}